Conformers of C=CO[C@H](/C=C/[S@](C)=O)CF (calculated, isolated molecules, atoms numbered as in the SMILES, hydrogens last, ±0.4 kJ/mol)

conformer: shape | relative energy (kJ/mol)
- 1: C1-C2-O3-C4 7°; C2-O3-C4-C5 -80°; O3-C4-C5-C6 -7°; C5-C6-S7-C8 117°; O3-C4-C10-F11 67° | 0.0
- 2: C1-C2-O3-C4 -175°; C2-O3-C4-C5 -155°; O3-C4-C5-C6 1°; C5-C6-S7-C8 120°; O3-C4-C10-F11 -68° | 2.1
- 3: C1-C2-O3-C4 172°; C2-O3-C4-C5 -74°; O3-C4-C5-C6 -9°; C5-C6-S7-C8 116°; O3-C4-C10-F11 67° | 4.0
- 4: C1-C2-O3-C4 6°; C2-O3-C4-C5 -81°; O3-C4-C5-C6 -11°; C5-C6-S7-C8 -122°; O3-C4-C10-F11 -70° | 6.3
- 5: C1-C2-O3-C4 -1°; C2-O3-C4-C5 -158°; O3-C4-C5-C6 144°; C5-C6-S7-C8 119°; O3-C4-C10-F11 -169° | 6.5